Computed conformers of CC#CC/C(=N/O)C(=O)O (gas phase, atoms numbered as in the SMILES, hydrogens last, ±0.1 kcal/mol):

{"conformer": "1", "shape": "C3-C4-C5-N6 111°; C5-N6-O7-H16 176°; C4-C5-C8-O9 -18°; C5-C8-O10-H17 9°; hydrogen bond O10-H···O7 1.77 Å", "energy_above_the_lowest_kcal_per_mol": 0.00}
{"conformer": "2", "shape": "C3-C4-C5-N6 -110°; C5-N6-O7-H16 -176°; C4-C5-C8-O9 17°; C5-C8-O10-H17 -8°; hydrogen bond O10-H···O7 1.76 Å", "energy_above_the_lowest_kcal_per_mol": 0.01}
{"conformer": "3", "shape": "C3-C4-C5-N6 -123°; C5-N6-O7-H16 179°; C4-C5-C8-O9 56°; C5-C8-O10-H17 179°", "energy_above_the_lowest_kcal_per_mol": 1.09}
{"conformer": "4", "shape": "C3-C4-C5-N6 127°; C5-N6-O7-H16 -180°; C4-C5-C8-O9 120°; C5-C8-O10-H17 178°", "energy_above_the_lowest_kcal_per_mol": 1.68}